Heats of reaction, calculated (gas phase, 298.15 K, machine-learned potential, ±3 kJ/mol)

reaction: type | ΔH (kJ/mol)
CC(=O)C1CCC=C1[Si](C)(C)C + O ⇌ CC(=O)C1CCC(O)C1[Si](C)(C)C: addition of water to the C=C bond | -30
CC(=O)C1CCC=C1[Si](C)(C)C + C ⇌ CC1CCC=C1[Si](C)(C)C + CC=O: exchange of groups with methane | 41
C=C(C)c1ccon1 + O[N+](=O)[O-] ⇌ C=C(C)c1cc([N+](=O)[O-])on1 + O: nitration of the aromatic ring with nitric acid | -88
C=C(C)c1ccon1 + Cl ⇌ CC(C)(Cl)c1ccon1: addition of hydrogen chloride to the C=C bond | -56
CSc1cc(F)n[nH]1 + O[N+](=O)[O-] ⇌ CSc1[nH]nc(F)c1[N+](=O)[O-] + O: nitration of the aromatic ring with nitric acid | -102
CSc1cc(F)n[nH]1 + ClCl ⇌ Fc1cc(SCCl)[nH]n1 + Cl: chlorination of a saturated carbon | -116
NC1=NNCC1 + ClCl ⇌ NC1=NNC(Cl)C1 + Cl: chlorination of a saturated carbon | -145
NC1=NNCC1 + ClCl ⇌ NC1=NNCC1Cl + Cl: chlorination of a saturated carbon | -122
CC(O)C(O)N(C)C + ClCl ⇌ CC(O)C(O)(Cl)N(C)C + Cl: chlorination of a saturated carbon | -143
CC(O)C(O)N(C)C + ClCl ⇌ CN(C)C(O)C(C)(O)Cl + Cl: chlorination of a saturated carbon | -150
C#Cc1c(S)cccc1C=O + ClCl ⇌ C#Cc1c(C=O)ccc(Cl)c1S + Cl: chlorination of the aromatic ring | -119
C#Cc1c(S)cccc1C=O + [H][H] ⇌ C#Cc1c(S)cccc1CO: hydrogenation of the C=O bond | -66